Bonds broken and formed (calculated, gas phase, 298.15 K, bond dissociation enthalpies in kcal/mol, machine-learned potential, ±0.5 kcal/mol):

CC(=O)CN1C=CCC1 + OO -> CC(=O)O + OCN1C=CCC1; broken C-C in CC(=O)CN1C=CCC1 73.3, O-O in OO 50.1; formed C-O in CC(=O)O 109.3, C-O in OCN1C=CCC1 88.5; ΔH 123.4 - 197.8 = -74.4 kcal/mol

CC(CS)CC1CC1 + Br -> CC(Br)CC1CC1 + CS; broken C-C in CC(CS)CC1CC1 82.5, Br-H in Br 87.2; formed C-Br in CC(Br)CC1CC1 71.8, C-H in CS 94.8; ΔH 169.7 - 166.6 = 3.1 kcal/mol

C=CCc1ccncc1 + N -> NCc1ccncc1 + C=C; broken C-C in C=CCc1ccncc1 89.2, N-H in N 107.2; formed C-N in NCc1ccncc1 74.1, C-H in C=C 110.5; ΔH 196.4 - 184.6 = 11.8 kcal/mol

NC(=O)COCBr + Cl -> NC(=O)CCl + OCBr; broken C-O in NC(=O)COCBr 82.5, Cl-H in Cl 103.0; formed C-Cl in NC(=O)CCl 80.2, O-H in OCBr 105.0; ΔH 185.5 - 185.2 = 0.3 kcal/mol